# Reaction energies (computed, isolated molecules, 298.15 K, ±2 kJ/mol)

reaction	type	ΔH (kJ/mol)
NCC(=S)OCCCO + ClCl (chlorine) ⇌ NC(Cl)C(=S)OCCCO + Cl (hydrogen chloride)	chlorination of a saturated carbon	-141
NCC(=S)OCCCO + C (methane) ⇌ CCO (ethanol) + CCOC(=S)CN	exchange of groups with methane	6
NCC(=S)OCCCO ⇌ C=CCOC(=S)CN + O (water)	loss of water	37
NCC(=S)OCCCO ⇌ NCC(=S)OCCC=O + [H][H] (hydrogen)	loss of hydrogen from the alcohol	75
NCC(=S)OCCCO + ClCl (chlorine) ⇌ NCC(=S)OCCC(O)Cl + Cl (hydrogen chloride)	chlorination of a saturated carbon	-148
NCC(=S)OCCCO + C (methane) ⇌ CC(=S)OCCCO + CN (methylamine)	exchange of groups with methane	5
C[Si](C)(C)C1CN1 + ClCl (chlorine) ⇌ C[Si](C)(C)C1(Cl)CN1 + Cl (hydrogen chloride)	chlorination of a saturated carbon	-137
C[Si](C)(C)C1CN1 + ClCl (chlorine) ⇌ C[Si](C)(CCl)C1CN1 + Cl (hydrogen chloride)	chlorination of a saturated carbon	-108
OCSCB(O)O + ClCl (chlorine) ⇌ OB(O)CSC(O)Cl + Cl (hydrogen chloride)	chlorination of a saturated carbon	-120
OCSCB(O)O + ClCl (chlorine) ⇌ OCSC(Cl)B(O)O + Cl (hydrogen chloride)	chlorination of a saturated carbon	-102
OCSCB(O)O + OO (hydrogen peroxide) ⇌ O=S(CO)CB(O)O + O (water)	oxidation of the sulfur atom with hydrogen peroxide	-232
OCSCB(O)O ⇌ O=CSCB(O)O + [H][H] (hydrogen)	loss of hydrogen from the alcohol	52
CC(=O)NC=CN + C=CC=C (1,3-butadiene) ⇌ CC(=O)NC1CC=CCC1N	Diels-Alder reaction with 1,3-butadiene	-154
CC(=O)NC=CN + [H][H] (hydrogen) ⇌ CC(=O)NCCN	hydrogenation of the C=C bond	-95
CC(=O)NC=CN + ClCl (chlorine) ⇌ NC=CNC(=O)CCl + Cl (hydrogen chloride)	chlorination of a saturated carbon	-108
CC(=O)NC=CN + C (methane) ⇌ CC (ethane) + NC=CNC=O	exchange of groups with methane	35
CC(=O)NC=CN + O (water) ⇌ CC(=O)NC(O)CN	addition of water to the C=C bond	-50
CC(=O)NC=CN + Cl (hydrogen chloride) ⇌ CC(=O)NCC(N)Cl	addition of hydrogen chloride to the C=C bond	-59
CC(=O)NC=CN + Br (hydrogen bromide) ⇌ CC(=O)NC(Br)CN	addition of hydrogen bromide to the C=C bond	-59